Isomers, computed (gas phase, 298.15 K, from a machine-learned potential, ±0.2 kcal/mol)

C7H10N2S

isomer: enthalpy above the lowest of these (kcal/mol)
- NC[C@H]1N[C@H]1c1cccs1: 0.0
- NC[C@H]1N[C@@H]1c1cccs1: 0.5

C13H14FNO2

- C=CO[C@H](/C=C/c1ccc(F)cc1)NC(C)=O: 0.0
- C=CO[C@H](/C=C\c1ccc(F)cc1)NC(C)=O: 1.2